**Geometry and vibrations of OCCOCCOB(O)c1ccccn1, C9H14BNO4, calculated (gas phase, Å, at the energy minimum)**

Frequencies (harmonic, cm-1): 18, 28, 42, 61, 81, 97, 131, 156, 177, 254, 268, 290, 335, 398, 405, 415, 425, 435, 523, 583, 624, 644, 655, 724, 752, 764, 798, 830, 879, 922, 923, 930, 986, 1011, 1019, 1020, 1048, 1067, 1100, 1110, 1127, 1133, 1163, 1166, 1171, 1198, 1242, 1262, 1272, 1304, 1311, 1313, 1378, 1386, 1388, 1414, 1425, 1446, 1463, 1474, 1495, 1507, 1509, 1514, 1527, 1612, 1639, 2989, 2994, 3022, 3048, 3057, 3106, 3108, 3126, 3173, 3188, 3204, 3212, 3739, 3816
Zero-point energy: 6.481 eV
Entropy at 298.15 K (vibrations below 60 cm^-1 counted as 60): 517.8 J/(mol K)
Rotational constants (GHz): 1.078, 0.255, 0.225

29
C9H14BNO4
H 1.53 -3.31 4.06
H -1.72 -1.51 0.90
H 1.01 3.22 -1.23
H -0.39 -4.74 3.40
C 0.90 2.18 -0.87
C -1.21 -3.23 2.09
O -0.45 0.87 0.67
H 1.32 1.18 -4.15
H 1.94 0.26 2.62
C 0.08 -1.21 2.02
C -1.03 -1.95 1.60
H -2.06 -3.83 1.78
H -0.65 2.70 -2.83
H -1.47 1.33 -2.04
C -0.56 0.85 -3.93
H 1.85 1.85 -0.47
H -0.53 -0.22 -3.71
B 0.39 0.25 1.54
C -0.29 -3.74 2.99
H -1.09 2.60 -0.14
O 1.51 0.87 2.01
H 0.21 2.80 1.04
C -0.59 1.62 -2.63
H -1.46 1.06 -4.51
O 0.55 1.24 -4.72
N 0.98 -1.71 2.89
C -0.15 2.18 0.22
O 0.61 1.32 -1.95
C 0.79 -2.94 3.36